Conformers (computed, gas phase, atoms numbered as in the SMILES, hydrogens last, from a machine-learned potential, ±0.4 kJ/mol)

**CC(C)(C)[N@]1C[C@H]1C(=O)O**

conformer,shape,energy above the lowest (kJ/mol)
1,C1-C2-N5-C6 -86°; C6-C7-C8-O9 -119°; C7-C8-O10-H23 6°; hydrogen bond O10-H···N5 1.97 Å,0.0
2,C1-C2-N5-C6 28°; C6-C7-C8-O9 -149°; C7-C8-O10-H23 -180°,9.5
3,C1-C2-N5-C6 29°; C6-C7-C8-O9 22°; C7-C8-O10-H23 179°,9.8

**CC(C)(C)[N@]1C[C@H]1Cc1ccccc1**

conformer,shape,energy above the lowest (kJ/mol)
1,C1-C2-N5-C6 41°; C6-C7-C8-C9 146°; C7-C8-C9-C10 81°,0.0
2,C1-C2-N5-C6 152°; C6-C7-C8-C9 149°; C7-C8-C9-C10 88°,0.1
3,C1-C2-N5-C6 164°; C6-C7-C8-C9 148°; C7-C8-C9-C10 -86°,0.1
4,C1-C2-N5-C6 -89°; C6-C7-C8-C9 -90°; C7-C8-C9-C10 88°,4.8

**CC(C)(C)[N@]1C[C@H]1S**

conformer,shape,energy above the lowest (kJ/mol)
1,C1-C2-N5-C6 156°; C6-C7-S8-H21 -94°,0.0
2,C1-C2-N5-C6 37°; C6-C7-S8-H21 44°,0.4